## Bonds broken and formed (computed, gas phase, 298.15 K, bond dissociation enthalpies in kJ/mol, ±2 kJ/mol)

CNc1ccccc1Cl + F -> CNc1ccccc1F + Cl; broken C-Cl in CNc1ccccc1Cl 411.7, F-H in F 570.3; formed C-F in CNc1ccccc1F 529.0, Cl-H in Cl 431.1; ΔH 982.0 - 960.1 = 21.9 kJ/mol